Reaction enthalpies from bond strengths, computed (gas phase, 298.15 K, bond dissociation enthalpies in kJ/mol, machine-learned potential, ±2 kJ/mol):

CC(=O)OCOc1cccc(Br)c1 + N (ammonia) -> CN (methylamine) + O=COCOc1cccc(Br)c1
Broken: C-C in CC(=O)OCOc1cccc(Br)c1 395.8, N-H in N (ammonia) 448.6
Formed: C-N in CN (methylamine) 352.4, C-H in O=COCOc1cccc(Br)c1 412.9
ΔH = 844.4 - 765.3 = 79.1 kJ/mol

CN(C)C1CCCC(N)N1 + ClCl (chlorine) -> CN(C)C1NC(N)CCC1Cl + Cl (hydrogen chloride)
Broken: C-H in CN(C)C1CCCC(N)N1 420.1, Cl-Cl in ClCl (chlorine) 242.0
Formed: C-Cl in CN(C)C1NC(N)CCC1Cl 359.9, H-Cl in Cl (hydrogen chloride) 431.1
ΔH = 662.1 - 791.0 = -128.9 kJ/mol

Oc1nccs1 + Cl (hydrogen chloride) -> Clc1nccs1 + O (water)
Broken: C-O in Oc1nccs1 473.4, Cl-H in Cl (hydrogen chloride) 431.1
Formed: C-Cl in Clc1nccs1 389.3, O-H in O (water) 496.4
ΔH = 904.5 - 885.7 = 18.8 kJ/mol